Reaction energies, calculated (isolated molecules, 298.15 K, ±0.6 kcal/mol)

reaction                               ΔH (kcal/mol)
C=Cc1ccc(N)nn1 + O ⇌ CC(O)c1ccc(N)nn1  -11.5